Bond strengths (calculated, isolated molecules, 298.15 K, from a machine-learned potential, ±0.5 kcal/mol):

NCc1nccc(F)n1

bond: radicals formed, bond dissociation enthalpy (kcal/mol)
C-F: NCc1n[c]ccn1 + [F], 125.9
C-H: NCc1nc[c]c(F)n1 + [H], 116.7
C-H: NCc1n[c]cc(F)n1 + [H], 107.7
N-H: [NH]Cc1nccc(F)n1 + [H], 100.4
C-C: [CH2]N + Fc1ccn[c]n1, 95.9
C-N: [NH2] + [CH2]c1nccc(F)n1, 76.1
C-H: N[CH]c1nccc(F)n1 + [H], 75.2

CC(CO)CCC1CC1

C-H: CC(CO)CCC1[CH]C1 + [H], 108.7
C-H: CC(CO)CC[C]1CC1 + [H], 105.9
O-H: CC(C[O])CCC1CC1 + [H], 104.0
C-H: [CH2]C(CO)CCC1CC1 + [H], 101.0
C-H: CC([CH]CC1CC1)CO + [H], 99.2
C-C: [CH2]CC(C)CO + [CH]1CC1, 98.0
C-H: C[C](CO)CCC1CC1 + [H], 97.0
C-H: CC(CO)C[CH]C1CC1 + [H], 95.9
C-H: CC([CH]O)CCC1CC1 + [H], 95.2
C-O: [CH2]C(C)CCC1CC1 + [OH], 94.1
C-C: [CH3] + OC[CH]CCC1CC1, 88.4
C-C: C[CH]CO + [CH2]CC1CC1, 87.5
C-C: [CH2]C(C)CO + [CH2]C1CC1, 85.6
C-C: C[CH]CCC1CC1 + [CH2]O, 84.5

COCC(N)CCl

N-H: COCC([NH])CCl + [H], 102.4
C-H: COCC(N)[CH]Cl + [H], 98.2
C-H: [CH2]OCC(N)CCl + [H], 96.6
C-H: CO[CH]C(N)CCl + [H], 95.8
C-H: COC[C](N)CCl + [H], 88.8
C-N: COC[CH]CCl + [NH2], 86.9
C-O: C[O] + [CH2]C(N)CCl, 86.4
C-Cl: [CH2]C(N)COC + [Cl], 85.4
C-O: [CH3] + NC(C[O])CCl, 83.9
C-C: COC[CH]N + [CH2]Cl, 82.5
C-C: [CH2]OC + N[CH]CCl, 78.0

NCc1conc1Br

C-H: NCc1[c]onc1Br + [H], 118.6
C-C: [CH2]N + Brc1[c]con1, 106.1
N-H: [NH]Cc1conc1Br + [H], 100.2
C-Br: NCc1[c]noc1 + [Br], 84.0
C-H: N[CH]c1conc1Br + [H], 82.7
C-N: [NH2] + [CH2]c1conc1Br, 75.4